# Electron affinities of radicals, computed (gas phase, 298.15 K, ±0.5 kcal/mol)

radical,anion,electron affinity (kcal/mol)
CC(C[S])CC(C)(C)C,CC(C[S-])CC(C)(C)C,48.8